Computed conformers of NC(=O)[C@]12CCNCC[C@@]13CCN[C@H]3C2 (isolated molecules, atoms numbered as in the SMILES, hydrogens last, from a machine-learned potential, ±0.1 kcal/mol)

| conformer | shape | relative energy (kcal/mol) |
| --- | --- | --- |
| 1 | H16-N1-C2-O3 -156°; N1-C2-C4-C5 31°; hydrogen bond N1-H···N7 1.90 Å | 0.00 |
| 2 | H16-N1-C2-O3 -155°; N1-C2-C4-C5 30°; hydrogen bond N1-H···N7 1.90 Å | 0.07 |
| 3 | H16-N1-C2-O3 -10°; N1-C2-C4-C5 32°; hydrogen bond N1-H···N7 1.89 Å | 1.25 |
| 4 | H16-N1-C2-O3 177°; N1-C2-C4-C5 -26° | 3.93 |